Vibrations, calculated (gas phase, harmonic):

FC(F)/C=N\CCc1ccccc1, C10H11F2N

Frequencies (harmonic, cm-1): 35, 46, 54, 80, 118, 198, 218, 306, 330, 372, 413, 447, 489, 509, 565, 612, 628, 661, 715, 770, 784, 851, 864, 893, 929, 988, 991, 1008, 1017, 1021, 1050, 1053, 1069, 1108, 1128, 1148, 1174, 1200, 1217, 1233, 1260, 1333, 1354, 1358, 1366, 1376, 1394, 1427, 1486, 1489, 1527, 1534, 1631, 1654, 1724, 3037, 3054, 3098, 3109, 3111, 3127, 3167, 3179, 3189, 3198, 3209
Zero-point energy: 5.250 eV
Entropy at 298.15 K (vibrations below 60 cm^-1 counted as 60): 453.2 J/(mol K)
Rotational constants (GHz): 1.056, 0.641, 0.517

CCCNC(=O)CCc1ccccc1, C12H17NO

Frequencies (harmonic, cm-1): 20, 27, 52, 70, 79, 85, 132, 188, 235, 285, 291, 324, 350, 382, 412, 444, 498, 500, 568, 628, 640, 709, 713, 747, 765, 783, 838, 862, 901, 916, 932, 962, 989, 992, 1005, 1017, 1019, 1051, 1059, 1095, 1115, 1139, 1162, 1173, 1193, 1199, 1224, 1234, 1268, 1293, 1332, 1338, 1348, 1359, 1369, 1387, 1418, 1419, 1480, 1481, 1487, 1496, 1497, 1509, 1514, 1533, 1559, 1631, 1654, 1738, 3034, 3038, 3043, 3055, 3056, 3085, 3097, 3106, 3114, 3119, 3120, 3162, 3177, 3186, 3194, 3205, 3656
Zero-point energy: 7.349 eV
Entropy at 298.15 K (vibrations below 60 cm^-1 counted as 60): 502.5 J/(mol K)
Rotational constants (GHz): 0.849, 0.531, 0.385

N#C[C@@H](SCC=O)S(=O)(=O)c1cc([C@@H](O)OC=O)c(S)c(NO)n1, C11H11N3O7S3

Frequencies (harmonic, cm-1): 10, 21, 39, 48, 55, 66, 71, 88, 100, 120, 124, 134, 150, 161, 174, 183, 204, 216, 232, 241, 255, 269, 276, 288, 304, 321, 341, 359, 360, 398, 409, 432, 470, 476, 498, 510, 538, 551, 564, 598, 619, 622, 683, 693, 706, 732, 765, 789, 803, 829, 900, 901, 936, 952, 960, 981, 1010, 1013, 1047, 1047, 1077, 1103, 1154, 1175, 1185, 1193, 1200, 1210, 1237, 1250, 1259, 1301, 1352, 1386, 1389, 1398, 1400, 1414, 1440, 1454, 1463, 1489, 1529, 1597, 1634, 1761, 1772, 2294, 2662, 2970, 3054, 3063, 3083, 3099, 3167, 3248, 3515, 3618, 3791
Zero-point energy: 6.325 eV
Entropy at 298.15 K (vibrations below 60 cm^-1 counted as 60): 706.3 J/(mol K)
Rotational constants (GHz): 0.311, 0.115, 0.098

NC(=O)C1C=CCC=C1, C7H9NO

Frequencies (harmonic, cm-1): 48, 64, 185, 228, 278, 383, 409, 418, 556, 570, 587, 594, 688, 730, 768, 883, 906, 935, 977, 981, 1000, 1005, 1014, 1089, 1106, 1182, 1221, 1227, 1271, 1351, 1369, 1383, 1414, 1446, 1477, 1618, 1686, 1731, 1767, 3011, 3032, 3046, 3155, 3165, 3176, 3187, 3599, 3738
Zero-point energy: 4.070 eV
Entropy at 298.15 K (vibrations below 60 cm^-1 counted as 60): 378.7 J/(mol K)
Rotational constants (GHz): 3.233, 1.242, 1.069

CS[C@@H]1CCCN[C@@H]1OC(=O)[C@H]1CC[C@@H](S(C)(=O)=O)CC1, C14H25NO4S2

Frequencies (harmonic, cm-1): 9, 26, 27, 55, 64, 65, 78, 101, 123, 136, 159, 170, 180, 188, 204, 214, 233, 237, 257, 296, 305, 311, 328, 348, 361, 406, 440, 457, 493, 510, 520, 527, 546, 554, 655, 722, 738, 740, 760, 772, 782, 795, 816, 863, 872, 873, 910, 912, 930, 934, 956, 957, 965, 974, 976, 990, 998, 1004, 1035, 1060, 1081, 1105, 1116, 1127, 1132, 1141, 1153, 1179, 1193, 1203, 1212, 1220, 1262, 1271, 1272, 1291, 1296, 1308, 1320, 1334, 1340, 1345, 1351, 1358, 1363, 1364, 1374, 1378, 1379, 1382, 1388, 1393, 1402, 1435, 1462, 1464, 1478, 1485, 1490, 1494, 1495, 1496, 1502, 1510, 1516, 1522, 1773, 2973, 3041, 3043, 3044, 3044, 3047, 3048, 3057, 3058, 3062, 3063, 3065, 3090, 3092, 3095, 3096, 3100, 3111, 3121, 3121, 3130, 3144, 3167, 3176, 3563
Zero-point energy: 10.701 eV
Entropy at 298.15 K (vibrations below 60 cm^-1 counted as 60): 655.9 J/(mol K)
Rotational constants (GHz): 0.487, 0.115, 0.107

CO/C(C[S@@](C)=O)=N/Cc1ccc(N)cc1, C11H16N2O2S

Frequencies (harmonic, cm-1): 32, 47, 53, 74, 86, 101, 136, 179, 188, 207, 231, 273, 282, 295, 298, 313, 331, 364, 375, 403, 415, 472, 500, 559, 577, 620, 649, 678, 684, 730, 780, 793, 822, 834, 848, 855, 868, 948, 951, 975, 989, 1008, 1034, 1060, 1090, 1098, 1110, 1144, 1171, 1185, 1198, 1221, 1229, 1240, 1263, 1307, 1321, 1331, 1336, 1355, 1371, 1449, 1451, 1470, 1471, 1477, 1490, 1508, 1520, 1559, 1632, 1658, 1675, 1724, 3024, 3042, 3057, 3075, 3078, 3135, 3149, 3150, 3154, 3164, 3169, 3171, 3183, 3188, 3569, 3672
Zero-point energy: 7.126 eV
Entropy at 298.15 K (vibrations below 60 cm^-1 counted as 60): 547.2 J/(mol K)
Rotational constants (GHz): 0.661, 0.336, 0.271